Distorted molecules: computed forces (eV/Å, ±0.009) and positions (Å); atoms in the order of the SMILES, hydrogens last

CSCC(=O)C(C)(C)C

Energy above the relaxed shape: 0.962 eV

atom	Fx (eV/Å)	Fy (eV/Å)	Fz (eV/Å)	x (Å)	y (Å)	z (Å)
C1	-0.014	-0.001	0.010	-1.273	-2.640	1.126
S2	0.010	0.004	-0.027	-2.147	-1.126	0.694
C3	0.013	0.020	-0.026	-1.064	0.086	1.496
C4	-0.145	0.080	0.102	0.301	0.046	0.849
O5	-0.048	0.043	-0.125	1.189	-0.582	1.392
C6	1.974	-0.011	0.423	0.552	0.714	-0.508
C7	-6.270	-3.958	-0.785	-0.398	1.737	-0.931
C8	0.874	-0.417	0.293	1.846	1.520	-0.390
C9	-0.159	0.126	-0.062	0.747	-0.407	-1.535
H10	0.002	-0.004	-0.003	-1.227	-2.760	2.206
H11	0.004	0.009	0.009	-1.848	-3.456	0.694
H12	0.008	-0.002	0.001	-0.267	-2.647	0.713
H13	-0.014	0.010	-0.014	-1.558	1.047	1.375
H14	0.007	0.001	0.002	-0.963	-0.153	2.552
H15	0.241	1.498	1.173	-0.740	2.450	-0.254
H16	2.625	1.679	0.288	-1.521	1.083	-1.068
H17	0.813	0.852	-1.283	-0.333	2.065	-1.921
H18	0.138	0.062	0.012	2.665	0.883	-0.063
H19	-0.019	-0.035	-0.011	1.738	2.335	0.328
H20	-0.014	-0.021	0.003	2.097	1.951	-1.359
H21	0.003	-0.003	-0.006	1.014	0.024	-2.500
H22	-0.013	0.023	-0.002	-0.168	-0.987	-1.657
H23	-0.016	0.048	0.028	1.548	-1.073	-1.218

Bond to hydrogen, length, relaxed length, force on H away from its neighbour:
C1–H10 1.088 1.088 -0.002
C1–H11 1.088 1.088 -0.012
C1–H12 1.087 1.087 0.007
C3–H13 1.087 1.087 0.017
C3–H14 1.087 1.087 0.002
C7–H15 1.041 1.091 1.710
C7–H16 1.307 1.089 -3.126
C7–H17 1.045 1.091 1.534
C8–H18 1.088 1.088 0.071
C8–H19 1.092 1.092 -0.031
C8–H20 1.090 1.090 -0.014
C9–H21 1.090 1.090 0.005
C9–H22 1.090 1.090 -0.001
C9–H23 1.089 1.089 -0.033

C=C(C)NC(=O)NC#CC

Energy above the relaxed shape: 0.683 eV

atom	Fx (eV/Å)	Fy (eV/Å)	Fz (eV/Å)	x (Å)	y (Å)	z (Å)
C1	-0.655	-4.912	10.175	3.117	-0.121	-0.834
C2	1.725	1.032	-2.680	1.997	-0.337	-0.008
C3	0.305	0.044	-0.199	1.961	-0.995	1.337
N4	-0.180	-0.092	0.263	0.717	0.081	-0.413
C5	-0.004	-0.019	0.017	0.385	0.710	-1.575
O6	0.023	0.003	-0.005	1.143	1.018	-2.468
N7	-0.040	-0.002	0.022	-0.978	0.996	-1.678
C8	0.020	0.011	-0.035	-1.910	0.698	-0.752
C9	-0.034	-0.008	0.040	-2.702	0.406	0.109
C10	0.017	-0.014	-0.016	-3.677	0.066	1.143
H11	-0.007	3.008	-6.095	3.123	0.296	-1.682
H12	-1.189	0.890	-1.387	4.041	-0.545	-0.296
H13	0.016	0.015	-0.038	1.312	-1.872	1.321
H14	0.026	-0.011	0.018	2.957	-1.310	1.631
H15	0.019	0.017	-0.039	1.576	-0.309	2.094
H16	-0.040	0.019	-0.031	-0.041	-0.100	0.225
H17	0.003	0.004	-0.009	-1.239	1.458	-2.531
H18	0.006	0.007	-0.001	-4.442	-0.605	0.757
H19	-0.008	0.003	0.001	-3.181	-0.435	1.973
H20	-0.004	0.008	0.001	-4.163	0.958	1.533

Bond to hydrogen, length, relaxed length, force on H away from its neighbour:
C1–H11 0.945 1.074 6.797
C1–H12 1.150 1.079 -1.932
C3–H13 1.091 1.091 -0.021
C3–H14 1.085 1.085 0.032
C3–H15 1.092 1.092 -0.023
N4–H16 1.007 1.007 0.007
N7–H17 1.005 1.005 0.009
C10–H18 1.088 1.088 -0.008
C10–H19 1.089 1.089 -0.004
C10–H20 1.088 1.088 0.009

O=[N+]([O-])[C@H]1C[C@H]1Oc1ccccc1

Energy above the relaxed shape: 0.167 eV

atom	Fx (eV/Å)	Fy (eV/Å)	Fz (eV/Å)	x (Å)	y (Å)	z (Å)
O1	-0.016	0.015	0.027	-1.632	0.031	-2.559
N2	0.017	-0.022	-0.031	-1.953	0.473	-1.463
O3	0.003	0.011	-0.003	-2.732	-0.055	-0.688
C4	-0.005	-0.009	0.021	-1.311	1.730	-1.075
C5	0.023	0.023	-0.007	-1.829	2.465	0.126
C6	-0.009	0.016	-0.012	-0.530	1.757	0.228
O7	-0.009	0.011	-0.008	-0.510	0.650	1.052
C8	0.028	-0.041	0.012	0.398	-0.337	0.750
C9	0.054	-0.001	-0.097	1.177	-0.348	-0.400
C10	1.429	-0.040	-2.130	2.055	-1.412	-0.611
C11	0.052	-0.007	-0.077	2.153	-2.445	0.308
C12	-0.010	0.044	-0.015	1.363	-2.417	1.457
C13	-0.006	-0.012	-0.003	0.488	-1.368	1.682
H14	-0.003	-0.004	-0.003	-0.915	2.239	-1.936
H15	-0.016	-0.009	0.006	-2.650	1.978	0.629
H16	0.002	-0.007	-0.002	-1.844	3.542	0.081
H17	0.000	-0.010	0.005	0.394	2.322	0.194
H18	-0.006	0.012	0.004	1.099	0.435	-1.137
H19	-1.552	0.036	2.322	2.715	-1.427	-1.599
H20	0.014	-0.007	0.002	2.830	-3.268	0.134
H21	0.002	0.001	-0.011	1.430	-3.218	2.180
H22	0.005	0.000	-0.001	-0.138	-1.330	2.562

Bond to hydrogen, length, relaxed length, force on H away from its neighbour:
C4–H14 1.076 1.076 -0.001
C5–H15 1.079 1.079 0.019
C5–H16 1.078 1.078 -0.007
C6–H17 1.084 1.084 -0.005
C9–H18 1.078 1.078 0.006
C10–H19 1.188 1.080 -2.793
C11–H20 1.080 1.080 0.014
C12–H21 1.081 1.081 -0.008
C13–H22 1.081 1.081 -0.004

CS(=O)(=O)/C(CCl)=N/O

Energy above the relaxed shape: 0.139 eV

atom	Fx (eV/Å)	Fy (eV/Å)	Fz (eV/Å)	x (Å)	y (Å)	z (Å)
C1	0.907	-0.672	-1.098	0.027	2.104	0.208
S2	-1.571	0.170	-0.573	-0.412	0.688	1.156
O3	0.966	-0.216	0.277	-1.861	0.629	1.124
O4	0.083	0.008	0.072	0.316	0.672	2.378
C5	0.685	0.151	-0.062	0.124	-0.678	0.129
C6	-1.777	0.606	-0.306	-0.817	-1.382	-0.728
Cl7	0.201	-0.085	0.138	-1.085	-0.487	-2.273
N8	0.462	0.447	0.796	1.371	-0.916	0.167
O9	-0.392	-0.208	-0.388	1.754	-1.957	-0.625
H10	-0.441	0.179	0.014	1.126	2.122	0.152
H11	-0.224	0.622	0.478	-0.365	2.949	0.724
H12	0.219	-0.140	0.736	-0.412	2.042	-0.809
H13	-0.259	0.037	0.135	-1.788	-1.401	-0.258
H14	0.646	-0.825	-0.245	-0.544	-2.372	-0.973
H15	0.497	-0.073	0.028	2.682	-2.031	-0.429

Bond to hydrogen, length, relaxed length, force on H away from its neighbour:
C1–H10 1.101 1.086 -0.438
C1–H11 1.065 1.089 0.808
C1–H12 1.109 1.086 -0.754
C6–H13 1.079 1.083 0.291
C6–H14 1.056 1.083 0.998
O9–H15 0.951 0.962 0.496